Computed bonds broken and formed (gas phase, 298.15 K, bond dissociation enthalpies in kcal/mol, machine-learned potential, ±0.5 kcal/mol)

C=CCCC(=O)CC(C)C + hydrogen bromide, Br -> CC(C)Br + C=CCCC(C)=O
Broken: C-C in C=CCCC(=O)CC(C)C 82.5, Br-H in hydrogen bromide, Br 87.2
Formed: C-Br in CC(C)Br 71.2, C-H in C=CCCC(C)=O 96.5
ΔH = 169.7 - 167.7 = 2.0 kcal/mol